**Electron affinities of radicals, calculated (gas phase, 298.15 K, machine-learned potential, ±0.03 eV)**

radical: anion, electron affinity (eV)
[CH2]C(=O)Nc1cnc(S(N)(=O)=O)nc1N: [CH2-]C(=O)Nc1cnc(S(N)(=O)=O)nc1N, 2.816
CC(=O)Nc1cnc(S([NH])(=O)=O)nc1N: CC(=O)Nc1cnc(S([NH-])(=O)=O)nc1N, 3.333
CC(=O)Nc1cnc(S(N)(=O)=O)nc1[NH]: CC(=O)Nc1cnc(S(N)(=O)=O)nc1[NH-], 3.523
CC(=O)[N]c1cnc(S(N)(=O)=O)nc1N: CC(=O)[N-]c1cnc(S(N)(=O)=O)nc1N, 3.555